Calculated conformers (gas phase, atoms numbered as in the SMILES, hydrogens last, machine-learned potential, ±0.1 kcal/mol):

C=C[C@H](CO)[C@H]1CS[C@]2(Oc3nc(F)c[nH]3)COCNC[C@]2(O)C1:

conformer: shape, relative energy (kcal/mol)
- 1: C1-C2-C3-C4 -108°; C2-C3-C4-O5 67°; C3-C4-O5-H31 -54°; C2-C3-C6-C7 -61°; S8-C9-O10-C11 -77°; C3 on C6 equatorial; O10 on C9 axial; C17 on C9 equatorial; C21 on C22 axial; O23 on C22 equatorial, 0.00
- 2: C1-C2-C3-C4 -9°; C2-C3-C4-O5 -69°; C3-C4-O5-H31 58°; C2-C3-C6-C7 55°; S8-C9-O10-C11 -39°; C3 on C6 equatorial; O10 on C9 axial; C17 on C9 equatorial; C21 on C22 axial; O23 on C22 equatorial, 0.77
- 3: C1-C2-C3-C4 9°; C2-C3-C4-O5 -178°; C3-C4-O5-H31 -67°; C2-C3-C6-C7 82°; S8-C9-O10-C11 66°; C3 on C6 equatorial; O10 on C9 axial; C17 on C9 equatorial; C21 on C22 axial; O23 on C22 equatorial; hydrogen bond O23-H···N12 2.16 Å, 3.40
- 4: C1-C2-C3-C4 -107°; C2-C3-C4-O5 60°; C3-C4-O5-H31 -47°; C2-C3-C6-C7 174°; S8-C9-O10-C11 -58°; hydrogen bond N16-H···O18 2.08 Å, 4.42
- 5: C1-C2-C3-C4 -121°; C2-C3-C4-O5 -68°; C3-C4-O5-H31 173°; C2-C3-C6-C7 171°; S8-C9-O10-C11 166°; hydrogen bond N16-H···O18 2.22 Å; hydrogen bond O23-H···N12 1.87 Å, 5.22

C=C[C@H](CO)[C@H]1CS[C@]2(Oc3nc(F)c[nH]3)COCNC[C@@]2(O)C1:

- 1: C1-C2-C3-C4 17°; C2-C3-C4-O5 67°; C3-C4-O5-H31 -54°; C2-C3-C6-C7 73°; S8-C9-O10-C11 -59°; C3 on C6 equatorial; O10 on C9 axial; C17 on C9 equatorial; C21 on C22 equatorial; O23 on C22 axial; hydrogen bond N16-H···O18 2.07 Å, 0.00
- 2: C1-C2-C3-C4 -122°; C2-C3-C4-O5 46°; C3-C4-O5-H31 47°; C2-C3-C6-C7 173°; S8-C9-O10-C11 -59°; C3 on C6 equatorial; O10 on C9 axial; C17 on C9 equatorial; C21 on C22 equatorial; O23 on C22 axial; hydrogen bond N16-H···O18 2.06 Å, 0.91
- 3: C1-C2-C3-C4 26°; C2-C3-C4-O5 -78°; C3-C4-O5-H31 180°; C2-C3-C6-C7 -179°; S8-C9-O10-C11 -59°; C3 on C6 equatorial; O10 on C9 axial; C17 on C9 equatorial; C21 on C22 equatorial; O23 on C22 axial; hydrogen bond N16-H···O18 2.05 Å, 1.05
- 4: C1-C2-C3-C4 -122°; C2-C3-C4-O5 -180°; C3-C4-O5-H31 -178°; C2-C3-C6-C7 -65°; S8-C9-O10-C11 -73°; C3 on C6 equatorial; O10 on C9 axial; C17 on C9 equatorial; C21 on C22 equatorial; O23 on C22 axial, 4.15
- 5: C1-C2-C3-C4 -103°; C2-C3-C4-O5 60°; C3-C4-O5-H31 -49°; C2-C3-C6-C7 178°; S8-C9-O10-C11 -53°; C3 on C6 equatorial; O10 on C9 axial; C17 on C9 equatorial; C21 on C22 equatorial; O23 on C22 axial; hydrogen bond O23-H···O18 1.93 Å, 4.58

C=C[C@H](CO)OB(OC)c1nnco1:

- 1: C1-C2-C3-C4 -127°; C2-C3-C4-O5 -62°; C3-C4-O5-H21 -55°; C2-C3-O6-B7 -86°; C3-O6-B7-O8 -3°, 0.00
- 2: C1-C2-C3-C4 -121°; C2-C3-C4-O5 65°; C3-C4-O5-H21 179°; C2-C3-O6-B7 -90°; C3-O6-B7-O8 -3°, 2.57
- 3: C1-C2-C3-C4 -114°; C2-C3-C4-O5 -178°; C3-C4-O5-H21 56°; C2-C3-O6-B7 -65°; C3-O6-B7-O8 171°, 3.05
- 4: C1-C2-C3-C4 -113°; C2-C3-C4-O5 -169°; C3-C4-O5-H21 -54°; C2-C3-O6-B7 70°; C3-O6-B7-O8 -7°, 3.65
- 5: C1-C2-C3-C4 -19°; C2-C3-C4-O5 -66°; C3-C4-O5-H21 32°; C2-C3-O6-B7 49°; C3-O6-B7-O8 -6°; hydrogen bond O5-H···O8 2.25 Å, 4.02

C=C[C@H](CO)c1ncsn1:

- 1: C1-C2-C3-C4 -122°; C2-C3-C4-O5 -54°; C3-C4-O5-H17 -52°; C2-C3-C6-N7 75°; hydrogen bond O5-H···N7 2.06 Å, 0.00
- 2: C1-C2-C3-C4 -125°; C2-C3-C4-O5 -57°; C3-C4-O5-H17 -63°; C2-C3-C6-N7 -78°; hydrogen bond O5-H···N10 2.10 Å, 0.10
- 3: C1-C2-C3-C4 -107°; C2-C3-C4-O5 166°; C3-C4-O5-H17 54°; C2-C3-C6-N7 166°; hydrogen bond O5-H···N7 2.03 Å, 0.25
- 4: C1-C2-C3-C4 108°; C2-C3-C4-O5 175°; C3-C4-O5-H17 72°; C2-C3-C6-N7 -70°; hydrogen bond O5-H···N10 2.27 Å, 0.45
- 5: C1-C2-C3-C4 -103°; C2-C3-C4-O5 63°; C3-C4-O5-H17 -54°; C2-C3-C6-N7 55°, 0.55